Computed bond dissociation enthalpies (isolated molecules, 298.15 K, ±2 kJ/mol)

C=CC1CC(=O)N(SC)C1:

bond	radicals formed	bond dissociation enthalpy (kJ/mol)
C-C	vinyl radical, [CH]=C + CSN1C[CH]CC1=O	414.3
N-S	C=CC1C[N]C(=O)C1 + C[S]	302.5
C-S	C=CC1CC(=O)N([S])C1 + methyl radical, [CH3]	269.2
C-H	[CH]=CC1CC(=O)N(SC)C1 + hydrogen atom, [H]	466.3
C-H	C=[C]C1CC(=O)N(SC)C1 + hydrogen atom, [H]	454.3
C-H	C=C[C]1CC(=O)N(SC)C1 + hydrogen atom, [H]	348.7
C-H	C=CC1[CH]C(=O)N(SC)C1 + hydrogen atom, [H]	401.2
C-H	[CH2]SN1CC(C=C)CC1=O + hydrogen atom, [H]	400.2
C-H	C=CC1[CH]N(SC)C(=O)C1 + hydrogen atom, [H]	393.2

C=CC1CC(=O)N(c2ccccc2)C1:

bond	radicals formed	bond dissociation enthalpy (kJ/mol)
C-C	vinyl radical, [CH]=C + O=C1C[CH]CN1c1ccccc1	414.4
C-N	C=CC1C[N]C(=O)C1 + phenyl radical, [c]1ccccc1	454.9
C-H	[CH]=CC1CC(=O)N(c2ccccc2)C1 + hydrogen atom, [H]	466.3
C-H	C=[C]C1CC(=O)N(c2ccccc2)C1 + hydrogen atom, [H]	454.4
C-H	C=C[C]1CC(=O)N(c2ccccc2)C1 + hydrogen atom, [H]	348.7
C-H	C=CC1[CH]C(=O)N(c2ccccc2)C1 + hydrogen atom, [H]	398.1
C-H	C=CC1CC(=O)N(c2[c]cccc2)C1 + hydrogen atom, [H]	471.3
C-H	C=CC1CC(=O)N(c2c[c]ccc2)C1 + hydrogen atom, [H]	470.7
C-H	C=CC1CC(=O)N(c2cc[c]cc2)C1 + hydrogen atom, [H]	474.3
C-H	C=CC1[CH]N(c2ccccc2)C(=O)C1 + hydrogen atom, [H]	391.8

C=CN1CC(C#N)CC1=O:

bond	radicals formed	bond dissociation enthalpy (kJ/mol)
C-N	vinyl radical, [CH]=C + N#CC1C[N]C(=O)C1	462.6
C-C	C=CN1C[CH]CC1=O + [C]#N	484.2
C-H	[CH]=CN1CC(C#N)CC1=O + hydrogen atom, [H]	472.0
C-H	C=[C]N1CC(C#N)CC1=O + hydrogen atom, [H]	468.7
C-H	C=CN1[CH]C(C#N)CC1=O + hydrogen atom, [H]	396.2
C-H	C=CN1C[C](C#N)CC1=O + hydrogen atom, [H]	374.6
C-H	C=CN1CC(C#N)[CH]C1=O + hydrogen atom, [H]	404.3

C=CN1CC(C(=O)O)CC1=O:

bond	radicals formed	bond dissociation enthalpy (kJ/mol)
C-N	vinyl radical, [CH]=C + O=C1CC(C(=O)O)C[N]1	461.4
C-C	C=CN1C[CH]CC1=O + O=[C]O	372.7
C-O	C=CN1CC([C]=O)CC1=O + hydroxyl radical, [OH]	459.7
C-H	[CH]=CN1CC(C(=O)O)CC1=O + hydrogen atom, [H]	472.2
C-H	C=[C]N1CC(C(=O)O)CC1=O + hydrogen atom, [H]	469.3
C-H	C=CN1[CH]C(C(=O)O)CC1=O + hydrogen atom, [H]	391.1
C-H	C=CN1C[C](C(=O)O)CC1=O + hydrogen atom, [H]	376.2
O-H	C=CN1CC(C([O])=O)CC1=O + hydrogen atom, [H]	461.1
C-H	C=CN1CC(C(=O)O)[CH]C1=O + hydrogen atom, [H]	397.0